Conformers (calculated, isolated molecules, atoms numbered as in the SMILES, hydrogens last, ±0.004 eV):

**CO/C=C\C=N\c1ccccc1**

conformer: shape, ΔE (eV)
- 1: C1-O2-C3-C4 -180°; C3-C4-C5-N6 180°; C5-N6-C7-C8 -43°, 0.000
- 2: C1-O2-C3-C4 174°; C3-C4-C5-N6 179°; C5-N6-C7-C8 -44°, 0.001
- 3: C1-O2-C3-C4 0°; C3-C4-C5-N6 -178°; C5-N6-C7-C8 45°, 0.109

**CC(=O)N[C@@H]1C(=O)NC(=O)[C@@H]1P(C)C**

- 1: C1-C2-N4-C5 173°; C2-N4-C5-C6 -169°; C9-C11-P12-C13 -40°, 0.000
- 2: C1-C2-N4-C5 171°; C2-N4-C5-C6 -156°; C9-C11-P12-C13 163°, 0.034
- 3: C1-C2-N4-C5 170°; C2-N4-C5-C6 -155°; C9-C11-P12-C13 63°, 0.039
- 4: C1-C2-N4-C5 -177°; C2-N4-C5-C6 -116°; C9-C11-P12-C13 -34°, 0.109
- 5: C1-C2-N4-C5 168°; C2-N4-C5-C6 -159°; C9-C11-P12-C13 -176°, 0.182